Tautomeric equilibria (calculated, gas phase, 298.15 K, machine-learned potential, ±1.7 kJ/mol):

tautomer A,tautomer B,ΔH (A to B) (kJ/mol),ΔG (A to B) (kJ/mol)
CSC(=O)C(=O)CF,CSC(=O)C(O)=CF,15,17
NC(=O)C(=O)B(O)O,N=C(O)C(=O)B(O)O,41,43
NC(=O)C(=O)C(=O)Br,N=C(O)C(=O)C(=O)Br,48,50
NC(=O)C(=O)C(=O)CO,N=C(O)C(=O)C(O)=CO,8,17
NC(=O)C(=O)C(=O)CO,NC(O)C(=O)C(=O)C=O,81,81
NC(=O)C(=O)C(=O)CO,N=C(O)C(O)C(=O)C=O,45,48
NC(=O)C(=O)C(=O)CO,NC(=O)C(=O)C(O)=CO,-38,-30
NC(=O)C(=O)C=O,N=C(O)C(=O)C=O,45,48
NC(=O)C(=O)CC(=O)O,N=C(O)C(=O)CC(=O)O,47,49
NC(=O)C(=O)CC(=O)O,N=C(O)C(O)=CC(=O)O,57,63
NC(=O)C(=O)CC(=O)O,NC(=O)C(O)=CC(=O)O,-11,-7
NC(=O)C(=O)CC(=O)O,NC(=O)C(=O)C=C(O)O,16,21
NCC(=O)C(=O)F,N=CC(O)C(=O)F,11,15
NCC(=O)C(=O)F,N=CC(=O)C(O)F,49,54
NCC(=O)C(=O)F,N=CC(O)=C(O)F,55,61
NCC(=O)C(=O)F,NC=C(O)C(=O)F,-35,-31
NCC(=O)C(=O)[N+](=O)[O-],N=CC(O)C(=O)[N+](=O)[O-],10,11
NCC(=O)C(=O)[N+](=O)[O-],N=CC(O)=C(O)[N+](=O)[O-],4,10
NCC(=O)C(=O)[N+](=O)[O-],N=CC(=O)C(O)[N+](=O)[O-],0,3
NCC(=O)C(=O)[N+](=O)[O-],NC=C(O)C(=O)[N+](=O)[O-],-39,-39
O=C(CO)C(=O)C(F)F,O=CC(O)C(O)=C(F)F,45,48
O=C(CO)C(=O)C(F)F,OC=C(O)C(O)=C(F)F,68,68
O=C(CO)C(=O)C(F)F,O=CC(O)C(=O)C(F)F,-7,-4
O=C(CO)C(=O)C(F)F,O=CC(=O)C(O)C(F)F,-11,-8
O=C(Cl)C(=O)CCl,O=C(Cl)C(O)=CCl,0,3
O=C(O)CC(=O)C(=O)O,O=C(O)C(=O)C=C(O)O,12,18
O=C(O)CC(=O)C(=O)O,O=C(O)C=C(O)C(=O)O,-9,-3
O=C(S)C(=O)S,O=C(S)C(O)=S,37,35
O=C(S)C(=O)S,OC(=S)C(O)=S,26,30